**Conformers, calculated (isolated molecules, atoms numbered as in the SMILES, hydrogens last, ±0.1 kcal/mol)**

CN([C@H]1CN[C@H]2SCCC[C@H]2C1)[C@@H]1C[C@@H](CO)CC[C@@H]1C(C)(C)C:

conformer: shape | energy above the lowest (kcal/mol)
- 1: C1-N2-C3-C4 -76°; C1-N2-C13-C14 -84°; C14-C15-C16-O17 -65°; C15-C16-O17-H48 177°; C19-C20-C21-C22 -172° | 0.00
- 2: C1-N2-C3-C4 -76°; C1-N2-C13-C14 -84°; C14-C15-C16-O17 -61°; C15-C16-O17-H48 -68°; C19-C20-C21-C22 71° | 0.58
- 3: C1-N2-C3-C4 76°; C1-N2-C13-C14 55°; C14-C15-C16-O17 -175°; C15-C16-O17-H48 -66°; C19-C20-C21-C22 -54° | 0.59
- 4: C1-N2-C3-C4 -67°; C1-N2-C13-C14 -161°; C14-C15-C16-O17 -173°; C15-C16-O17-H48 -178°; C19-C20-C21-C22 32° | 3.94
- 5: C1-N2-C3-C4 -61°; C1-N2-C13-C14 176°; C14-C15-C16-O17 -62°; C15-C16-O17-H48 180°; C19-C20-C21-C22 74° | 4.31

CS(=O)(=O)[C@H](CCC(=O)O)C(=O)O:

- 1: C1-S2-C5-C6 65°; S2-C5-C6-C7 59°; C5-C6-C7-C8 -94°; C6-C7-C8-O9 -16°; C7-C8-O10-H22 179°; hydrogen bond O13-H···O3 1.79 Å | 0.00
- 2: C1-S2-C5-C6 58°; S2-C5-C6-C7 64°; C5-C6-C7-C8 -94°; C6-C7-C8-O9 -20°; C7-C8-O10-H22 179° | 0.00
- 3: C1-S2-C5-C6 -173°; S2-C5-C6-C7 180°; C5-C6-C7-C8 -64°; C6-C7-C8-O9 -4°; C7-C8-O10-H22 -180°; hydrogen bond O13-H···O3 1.81 Å | 0.06
- 4: C1-S2-C5-C6 54°; S2-C5-C6-C7 168°; C5-C6-C7-C8 179°; C6-C7-C8-O9 -5°; C7-C8-O10-H22 180° | 0.53
- 5: C1-S2-C5-C6 166°; S2-C5-C6-C7 177°; C5-C6-C7-C8 -57°; C6-C7-C8-O9 73°; C7-C8-O10-H22 178°; hydrogen bond O13-H···O9 1.79 Å | 2.10

COC(=O)C[C@](C)(CCl)c1ccccc1:

- 1: C1-O2-C3-O4 -2°; O2-C3-C5-C6 -115°; C3-C5-C6-C7 -74°; C5-C6-C8-Cl9 58°; C5-C6-C10-C11 54° | 0.00
- 2: C1-O2-C3-O4 -1°; O2-C3-C5-C6 150°; C3-C5-C6-C7 -178°; C5-C6-C8-Cl9 56°; C5-C6-C10-C11 173° | 0.44
- 3: C1-O2-C3-O4 2°; O2-C3-C5-C6 -171°; C3-C5-C6-C7 59°; C5-C6-C8-Cl9 -58°; C5-C6-C10-C11 4° | 0.55
- 4: C1-O2-C3-O4 0°; O2-C3-C5-C6 170°; C3-C5-C6-C7 66°; C5-C6-C8-Cl9 -50°; C5-C6-C10-C11 -58° | 0.65
- 5: C1-O2-C3-O4 -4°; O2-C3-C5-C6 -106°; C3-C5-C6-C7 -72°; C5-C6-C8-Cl9 -180°; C5-C6-C10-C11 -116° | 0.67